Enthalpies of isomers of C11H12O4 (computed, isolated molecules, 298.15 K, machine-learned potential, ±0.03 eV)

isomer: ΔH relative to the lowest isomer listed (eV)
CCc1cccc(C(=O)OC)c1C(=O)O: 0.000
CCOC(=O)c1ccc(C(=O)OC)cc1: 0.156
COC(=O)c1cc(C2CC2)c(C(C)=O)o1: 1.971